# Conformers of C[S@@](=O)[N@]1C[C@@H]1c1cccs1, calculated (isolated molecules, atoms numbered as in the SMILES, hydrogens last, ±0.1 kcal/mol)

{"conformer": "1", "shape": "C1-S2-N4-C5 -108°; C5-C6-C7-C8 13°", "delta_e_kcal_per_mol": 0.00}
{"conformer": "2", "shape": "C1-S2-N4-C5 -101°; C5-C6-C7-C8 -147°", "delta_e_kcal_per_mol": 0.21}
{"conformer": "3", "shape": "C1-S2-N4-C5 32°; C5-C6-C7-C8 -141°", "delta_e_kcal_per_mol": 8.02}
{"conformer": "4", "shape": "C1-S2-N4-C5 40°; C5-C6-C7-C8 33°", "delta_e_kcal_per_mol": 8.82}